# Geometry and vibrations of C=C[C@H]1C[C@](O)(C(F)F)CCN1CCO, C10H17F2NO2, calculated (gas phase, Å, at the energy minimum)

Harmonic vibrations (cm^-1): 40, 56, 80, 82, 117, 131, 168, 213, 225, 241, 274, 288, 329, 343, 363, 386, 405, 430, 461, 489, 511, 517, 566, 572, 631, 692, 743, 766, 793, 845, 900, 909, 946, 950, 983, 1009, 1027, 1036, 1056, 1078, 1100, 1108, 1120, 1132, 1149, 1158, 1192, 1195, 1226, 1239, 1252, 1266, 1314, 1319, 1326, 1336, 1357, 1363, 1369, 1384, 1390, 1401, 1410, 1429, 1442, 1452, 1467, 1472, 1491, 1493, 1516, 1534, 1685, 2977, 2991, 3010, 3047, 3052, 3057, 3077, 3086, 3093, 3102, 3106, 3109, 3134, 3188, 3230, 3728, 3808
Zero-point energy: 715.0 kJ/mol
Entropy at 298.15 K (vibrations below 60 cm^-1 counted as 60): 510.5 J/(mol K)
Rotational constants (GHz): 0.980, 0.369, 0.323

32
C=C[C@H]1C[C@](O)(C(F)F)CCN1CCO C10H17F2NO2
H -0.283 1.147 -1.693
H -0.671 -0.355 1.715
H -1.214 1.418 2.782
H -2.973 -0.491 1.858
C -1.932 -0.321 0.033
H -0.888 3.148 2.737
H 0.026 3.031 0.516
C -0.549 -0.276 0.633
C -3.030 -0.432 0.778
O 0.773 1.984 2.894
H -0.240 -2.382 0.306
C 1.850 -2.484 -1.461
C 0.871 -1.347 -1.207
C 0.581 1.127 -1.014
H -1.554 2.228 0.491
C 0.329 -1.457 0.209
H 1.396 -3.461 -1.304
O -0.214 -1.542 -2.105
F 2.280 -2.424 -2.755
F 2.948 -2.379 -0.674
H -4.014 -0.479 0.333
N 0.180 0.979 0.381
H -2.013 -0.280 -1.045
C -0.532 2.179 2.389
H 1.210 1.424 2.240
H 1.182 -1.504 0.887
C 1.529 0.011 -1.415
H 1.090 2.085 -1.111
H 0.137 -1.498 -3.000
H 1.820 0.120 -2.461
C -0.527 2.160 0.871
H 2.431 0.068 -0.807